Computed positions (Å), relaxed molecules. Atoms in the order of the SMILES, hydrogens last

**CC[C@@H](Br)C[S@@](C)=O**

Bonds of each atom but hydrogen, with their lengths:
C1: C2 1.521, H9 1.089, H10 1.088, H11 1.087
C2: C1 1.521, C3 1.518, H12 1.092, H13 1.093
C3: C2 1.518, Br4 1.961, C5 1.513, H14 1.088
Br4: C3 1.961
C5: C3 1.513, S6 1.811, H15 1.094, H16 1.092
S6: C5 1.811, C7 1.797, O8 1.482
C7: S6 1.797, H17 1.088, H18 1.089, H19 1.087
O8: S6 1.482

19
CC[C@@H](Br)C[S@@](C)=O
C -0.714 0.266 3.031
C 0.194 0.289 1.811
C -0.551 0.249 0.489
Br -1.669 1.848 0.288
C 0.384 0.158 -0.697
S -0.540 -0.203 -2.212
C 0.914 -0.518 -3.220
O -1.188 -1.514 -1.970
H -1.379 -0.596 2.999
H -0.124 0.204 3.943
H -1.325 1.164 3.079
H 0.840 1.169 1.832
H 0.847 -0.588 1.824
H -1.256 -0.579 0.463
H 1.067 -0.684 -0.550
H 0.951 1.081 -0.836
H 1.474 -1.343 -2.784
H 1.518 0.386 -3.279
H 0.558 -0.791 -4.210

**CN(/C=C/[N+](=O)[O-])CBr**

Bonds of each atom but hydrogen, with their lengths:
C1: N2 1.450, H10 1.093, H11 1.087, H12 1.086
N2: C1 1.450, C3 1.363, C8 1.408
C3: N2 1.363, C4 1.342, H13 1.081
C4: C3 1.342, N5 1.437, H14 1.074
N5: C4 1.437, O6 1.226, O7 1.226
O6: N5 1.226
O7: N5 1.226
C8: N2 1.408, Br9 1.994, H15 1.083, H16 1.083
Br9: C8 1.994

16
CN(/C=C/[N+](=O)[O-])CBr
C -0.988 -0.257 -1.416
N 0.087 -0.674 -0.536
C 0.235 -0.048 0.666
C -0.628 0.834 1.194
N -0.367 1.355 2.508
O 0.626 0.978 3.120
O -1.181 2.167 2.935
C 1.230 -1.242 -1.131
Br 2.318 0.077 -2.156
H -0.844 0.773 -1.751
H -1.938 -0.338 -0.893
H -1.007 -0.910 -2.283
H 1.114 -0.312 1.238
H -1.527 1.224 0.754
H 0.962 -1.991 -1.866
H 1.907 -1.636 -0.383

**SCCBr**

Bonds of each atom but hydrogen, with their lengths:
S1: C2 1.815, H5 1.337
C2: S1 1.815, C3 1.510, H6 1.086, H7 1.088
C3: C2 1.510, Br4 1.949, H8 1.085, H9 1.084
Br4: C3 1.949

9
SCCBr
S -1.382 -1.001 -1.011
C -0.647 0.129 0.204
C 0.820 0.347 -0.078
Br 1.569 1.604 1.210
H -0.735 -2.099 -0.606
H -0.805 -0.249 1.210
H -1.197 1.062 0.104
H 1.396 -0.566 0.027
H 0.984 0.776 -1.060